# Bond lengths and angles (computed, gas phase, atoms numbered as in the SMILES, hydrogens last)

## C#CCCC(=O)S(C)(=O)=O

bond: length (Å)
C1#C2: 1.204
C2-C3: 1.460
C3-C4: 1.525
C4-C5: 1.498
C5=O6: 1.201
C5-S7: 1.834
S7-C8: 1.761
S7=O9: 1.434
S7=O10: 1.434

angle: value (degrees)
C1-C2-C3: 178.2
C2-C3-C4: 111.0
C3-C4-C5: 111.8
C4-C5-O6: 127.1
C4-C5-S7: 113.5
O6-C5-S7: 119.4
C5-S7-C8: 102.9
C5-S7-O9: 106.7
C5-S7-O10: 106.9
C8-S7-O9: 109.3
C8-S7-O10: 109.3
O9-S7-O10: 120.3

## C=C(C)C(=O)CC#CC

bond: length (Å)
C1=C2: 1.338
C2-C3: 1.497
C2-C4: 1.489
C4=O5: 1.214
C4-C6: 1.528
C6-C7: 1.461
C7#C8: 1.206
C8-C9: 1.460

angle: value (degrees)
C1-C2-C3: 123.3
C1-C2-C4: 121.2
C3-C2-C4: 115.5
C2-C4-O5: 120.2
C2-C4-C6: 120.0
O5-C4-C6: 119.8
C4-C6-C7: 112.3
C6-C7-C8: 178.3
C7-C8-C9: 179.7

## C=C(C)C(=O)CC(F)(F)F

bond: length (Å)
C1=C2: 1.338
C2-C3: 1.497
C2-C4: 1.486
C4=O5: 1.214
C4-C6: 1.525
C6-C7: 1.509
C7-F8: 1.332
C7-F9: 1.338
C7-F10: 1.339

angle: value (degrees)
C1-C2-C3: 123.0
C1-C2-C4: 121.8
C3-C2-C4: 115.2
C2-C4-O5: 120.3
C2-C4-C6: 121.0
O5-C4-C6: 118.7
C4-C6-C7: 112.9
C6-C7-F8: 112.0
C6-C7-F9: 110.4
C6-C7-F10: 112.3
F8-C7-F9: 107.5
F8-C7-F10: 107.3
F9-C7-F10: 107.1

## C=C(C)C(=O)CC(F)F

bond: length (Å)
C1=C2: 1.338
C2-C3: 1.497
C2-C4: 1.488
C4=O5: 1.215
C4-C6: 1.518
C6-C7: 1.505
C7-F8: 1.362
C7-F9: 1.357

angle: value (degrees)
C1-C2-C3: 123.3
C1-C2-C4: 121.1
C3-C2-C4: 115.6
C2-C4-O5: 120.1
C2-C4-C6: 119.5
O5-C4-C6: 120.4
C4-C6-C7: 111.6
C6-C7-F8: 109.1
C6-C7-F9: 109.7
F8-C7-F9: 106.9

## C=C(C)C(=O)CC1CCC1

bond: length (Å)
C1=C2: 1.338
C2-C3: 1.497
C2-C4: 1.494
C4=O5: 1.217
C4-C6: 1.516
C6-C7: 1.510
C7-C8: 1.545
C8-C9: 1.545
C9-C10: 1.545
C10-C7: 1.544

angle: value (degrees)
C1-C2-C3: 123.1
C1-C2-C4: 121.3
C3-C2-C4: 115.7
C2-C4-O5: 119.3
C2-C4-C6: 119.7
O5-C4-C6: 120.9
C4-C6-C7: 112.7
C6-C7-C8: 118.2
C6-C7-C10: 118.8
C8-C7-C10: 88.2
C7-C8-C9: 88.2
C8-C9-C10: 88.2
C9-C10-C7: 88.3

## C=C(C)C(=O)CCC#N

bond: length (Å)
C1=C2: 1.338
C2-C3: 1.497
C2-C4: 1.489
C4=O5: 1.216
C4-C6: 1.517
C6-C7: 1.525
C7-C8: 1.462
C8#N9: 1.156

angle: value (degrees)
C1-C2-C3: 123.3
C1-C2-C4: 121.0
C3-C2-C4: 115.7
C2-C4-O5: 120.1
C2-C4-C6: 119.6
O5-C4-C6: 120.3
C4-C6-C7: 110.7
C6-C7-C8: 111.0
C7-C8-N9: 178.5